Calculated geometry (isolated molecules, Å, at the energy minimum):

27
C10H14O3
C 1.721 0.169 3.009
C -0.757 -0.103 -0.945
C 2.023 0.732 1.632
O -0.654 -0.969 1.299
C 1.316 0.064 0.454
H -2.013 -0.673 -4.563
H 2.369 0.642 3.745
H 3.099 0.647 1.461
H -2.106 1.585 -3.556
H 1.642 0.561 -0.460
C -1.157 -1.579 -2.815
H -1.301 1.944 -1.243
H -0.163 -0.245 3.014
C -1.660 -0.514 -3.554
C -0.707 -1.375 -1.516
O 0.385 0.435 3.425
H -0.398 1.418 1.839
H -1.117 -2.569 -3.247
H 1.797 1.801 1.637
H 1.915 -0.907 3.034
H 1.613 -0.983 0.371
C -1.259 0.962 -1.689
H -1.611 -1.021 1.204
C -1.711 0.754 -2.988
O -0.723 1.320 0.931
H -0.323 -2.203 -0.938
C -0.220 0.106 0.457
SMILES: OCCCC(O)(O)c1ccccc1

24
C8H12O4
H -0.083 0.660 -2.919
O 1.416 -0.787 1.785
H 0.924 2.100 -1.400
H -1.121 1.196 0.693
H -2.120 2.042 -1.598
C 0.049 -0.338 -0.186
H -1.275 -0.432 -1.561
H 1.359 -1.296 -1.233
C -0.231 -2.276 1.543
C 0.528 -2.614 2.710
H -0.152 3.146 -0.502
O -1.019 0.850 -2.799
C 1.506 -1.683 2.804
O -1.081 -0.932 -0.749
H -1.043 2.912 -2.692
H -1.093 -2.773 1.138
C -0.066 2.150 -0.942
C 0.350 -1.165 1.026
H 0.610 1.385 0.928
O 1.143 -0.369 -1.096
C -1.119 2.049 -2.028
C -0.153 1.132 0.193
H 0.366 -3.437 3.384
H 2.308 -1.520 3.500
SMILES: OCCCC(O)(O)c1ccco1

18
C6H8F2O2
C -2.171 1.334 -0.270
C -0.146 0.231 2.566
H 0.588 1.032 2.622
O 0.104 -0.613 1.448
C 0.309 -1.065 -0.813
H -0.600 -1.660 -0.840
C 0.132 0.049 0.215
F 1.924 -0.226 -2.304
H 0.020 0.313 -2.492
F 0.381 -1.546 -3.102
C 0.605 -0.556 -2.199
H -1.148 0.657 2.512
H -0.066 -0.405 3.442
O 1.158 1.006 0.154
C -1.125 0.787 -0.036
H 1.131 -1.706 -0.494
H -3.090 1.829 -0.469
H 1.994 0.539 0.061
SMILES: C#C[C@](O)(CC(F)F)OC

20
C7H10O3
H 1.308 -2.718 -3.112
H 1.727 2.468 0.871
H 1.640 1.045 -1.090
H -1.162 -2.642 -0.314
H -2.333 -1.319 -0.107
H 1.968 -0.006 0.281
O -0.989 0.495 -1.199
C 1.212 0.631 -0.177
H -0.656 0.851 2.004
C 0.033 -0.249 -0.603
O -0.408 -0.917 0.559
O -0.364 2.439 0.614
C -0.074 1.745 1.845
C 0.937 -2.020 -2.403
C 0.503 -1.225 -1.610
H 0.069 2.404 2.691
C 0.903 1.771 0.761
H -1.091 1.293 -0.658
C -1.478 -1.826 0.336
H -1.745 -2.220 1.311
SMILES: C#C[C@](O)(C[C@@H]1CO1)OC

22
C8H12O2
H -2.461 1.842 -2.315
C 0.435 0.706 1.078
H 0.613 -0.064 -3.219
C 1.047 -0.939 -2.735
H -0.619 2.520 2.861
H 2.105 -0.999 -2.969
H -0.482 -2.749 -0.595
C 0.597 0.829 2.560
H -0.180 1.527 0.707
O -0.975 -2.076 -1.074
H 1.407 0.775 0.588
O 0.963 -0.825 -1.320
H -1.198 -0.711 1.138
H 1.226 0.086 3.041
C -1.191 0.191 -1.423
C -1.861 1.074 -1.895
H 0.160 1.806 4.377
H 0.538 -1.836 -3.085
H 0.406 -1.450 1.078
C -0.341 -0.846 -0.804
C -0.205 -0.626 0.698
C 0.016 1.766 3.307
SMILES: C#C[C@](O)(CCC=C)OC

19
C6H10O2S
H 0.702 1.939 1.640
H -1.385 1.421 -1.507
C -0.583 -1.287 -0.419
H 2.217 1.279 0.982
O 0.498 0.768 -0.063
H -1.470 0.016 1.426
H 3.278 -2.296 1.558
H -0.693 -2.288 -0.007
C -1.951 0.608 -1.948
C 1.239 1.689 0.727
H 1.365 2.577 0.116
H -0.016 -1.347 -1.346
C 1.401 -1.147 1.018
H -1.418 0.205 -2.806
S -2.254 -0.700 -0.744
H -2.929 0.959 -2.268
C 2.401 -1.759 1.296
O -0.583 -0.205 1.747
C 0.180 -0.432 0.600
SMILES: C#C[C@](O)(CSC)OC